Calculated isomers (isolated molecules, 298.15 K):

C4H6ClFO2 (±0.4 kcal/mol)

isomer	relative enthalpy (kcal/mol)
CC(=O)O[C@H](F)CCl	0.0
O=C(CCF)OCCl	8.8

C15H24N2O2S2Si (±0.9 kcal/mol)

isomer	relative enthalpy (kcal/mol)
C[Si](C)(C)[C@H]1CC[C@@H](OC(=O)[C@H]2CC[C@H]2Cc2csnn2)S1	0.0
CC(=O)ON(c1cccc(S[C@H]2S[C@@H]2N(C)C)c1)[Si](C)(C)C	12.5

C4H7FO2 (±0.17 kcal/mol)

isomer	relative enthalpy (kcal/mol)
O/C=C(\O)CCF	0.0
O/C=C(/O)CCF	4.2

C13H17PS (±0.2 kcal/mol)

isomer	relative enthalpy (kcal/mol)
C=C[C@H](S/C=C/c1ccccc1)P(C)C	0.0
C=C[C@H](S/C=C\c1ccccc1)P(C)C	0.4

C9H8ClNO2 (±0.6 kcal/mol)

isomer	relative enthalpy (kcal/mol)
NC(=O)CC(=O)c1cccc(Cl)c1	0.0
NC(=O)C(=O)Cc1ccc(Cl)cc1	2.8
N=C(Cc1ccc(Cl)cc1)C(=O)O	7.2
C=Cc1c(Cl)ncc(C(C)=O)c1O	20.5

C11H17NO2 (±0.2 kcal/mol)

isomer	relative enthalpy (kcal/mol)
C=C[C@H](O/C=C\NC(C)=O)C1CCC1	0.0
C=C[C@H](O/C=C/NC(C)=O)C1CCC1	3.5

C6H9F3 (±0.19 kcal/mol)

isomer	relative enthalpy (kcal/mol)
CC[C@H]1C[C@@H]1C(F)(F)F	0.0
CC[C@H]1C[C@H]1C(F)(F)F	2.3

C6H10O5S (±0.5 kcal/mol)

isomer	relative enthalpy (kcal/mol)
CS(=O)(=O)[C@H]1C[C@H](CO)C(=O)O1	0.0
COCC(=O)/C=C(\O)S(C)(=O)=O	30.9